# Conformers (computed, isolated molecules, atoms numbered as in the SMILES, hydrogens last, machine-learned potential, ±0.4 kJ/mol)

## O=C1CC(=O)N(CCO)C(=O)N1

conformer: shape | ΔE (kJ/mol)
1: C4-N6-C7-C8 90°; N6-C7-C8-O9 -51°; C7-C8-O9-H19 -45° | 0.0
2: C4-N6-C7-C8 83°; N6-C7-C8-O9 -80°; C7-C8-O9-H19 23°; hydrogen bond O9-H···O5 1.96 Å | 4.5
3: C4-N6-C7-C8 106°; N6-C7-C8-O9 -59°; C7-C8-O9-H19 174° | 7.4
4: C4-N6-C7-C8 89°; N6-C7-C8-O9 178°; C7-C8-O9-H19 -75° | 8.8

## C=C[C@@H]1CCNC[C@@H]1OC(=O)[C@H]1CC[C@@H]1N(C)c1ccccc1

1: C1-C2-C3-C4 -118°; C7-C8-O9-C10 87°; C8-O9-C10-O11 -9°; O9-C10-C12-C13 162°; C14-C15-N16-C17 -48°; C2 on C3 axial; O9 on C8 equatorial | 0.0
2: C1-C2-C3-C4 2°; C7-C8-O9-C10 136°; C8-O9-C10-O11 -5°; O9-C10-C12-C13 -70°; C14-C15-N16-C17 -164°; C2 on C3 equatorial; O9 on C8 axial | 3.9
3: C1-C2-C3-C4 2°; C7-C8-O9-C10 135°; C8-O9-C10-O11 1°; O9-C10-C12-C13 99°; C14-C15-N16-C17 -164°; C2 on C3 equatorial; O9 on C8 axial | 6.0
4: C1-C2-C3-C4 -15°; C7-C8-O9-C10 157°; C8-O9-C10-O11 4°; O9-C10-C12-C13 132°; C14-C15-N16-C17 -163°; C2 on C3 axial; O9 on C8 equatorial | 10.4
5: C1-C2-C3-C4 -114°; C7-C8-O9-C10 163°; C8-O9-C10-O11 3°; O9-C10-C12-C13 156°; C14-C15-N16-C17 -168°; C2 on C3 axial; O9 on C8 equatorial | 10.5

## C=C[C@@H]1CCNC[C@H]1OC(=O)[C@@H]1CC[C@@H]1N(C)c1ccccc1

1: C1-C2-C3-C4 -119°; C7-C8-O9-C10 -79°; C8-O9-C10-O11 -7°; O9-C10-C12-C13 24°; C14-C15-N16-C17 -176°; C2 on C3 equatorial; O9 on C8 equatorial | 0.0
2: C1-C2-C3-C4 0°; C7-C8-O9-C10 -79°; C8-O9-C10-O11 -6°; O9-C10-C12-C13 22°; C14-C15-N16-C17 -177°; C2 on C3 equatorial; O9 on C8 equatorial | 2.3
3: C1-C2-C3-C4 114°; C7-C8-O9-C10 -88°; C8-O9-C10-O11 -8°; O9-C10-C12-C13 23°; C14-C15-N16-C17 -176°; C2 on C3 equatorial; O9 on C8 equatorial | 2.8
4: C1-C2-C3-C4 -121°; C7-C8-O9-C10 68°; C8-O9-C10-O11 2°; O9-C10-C12-C13 -134°; C14-C15-N16-C17 3°; C2 on C3 equatorial; O9 on C8 equatorial | 6.4

## C=C(C)COC(=S)Cc1ccc(C(F)(F)F)cc1

1: C1-C2-C4-O5 123°; C2-C4-O5-C6 172°; C4-O5-C6-S7 3°; O5-C6-C8-C9 72°; C6-C8-C9-C10 83° | 0.0
2: C1-C2-C4-O5 123°; C2-C4-O5-C6 169°; C4-O5-C6-S7 3°; O5-C6-C8-C9 67°; C6-C8-C9-C10 77° | 0.1
3: C1-C2-C4-O5 119°; C2-C4-O5-C6 174°; C4-O5-C6-S7 2°; O5-C6-C8-C9 74°; C6-C8-C9-C10 87° | 0.2
4: C1-C2-C4-O5 -129°; C2-C4-O5-C6 82°; C4-O5-C6-S7 9°; O5-C6-C8-C9 70°; C6-C8-C9-C10 74° | 0.7
5: C1-C2-C4-O5 -122°; C2-C4-O5-C6 -178°; C4-O5-C6-S7 2°; O5-C6-C8-C9 80°; C6-C8-C9-C10 95° | 1.7